## Geometry of CS(=O)(=O)[C@H]1C[C@@H]2CC[C@@H]21, C7H12O2S (computed, isolated molecules, Å, at the energy minimum)

22
CS(=O)(=O)[C@H]1C[C@@H]2CC[C@@H]21 C7H12O2S
O 0.24 -2.73 1.56
C -1.15 -2.61 -0.63
H -1.20 -2.05 -1.56
C 0.10 0.54 -0.73
S 0.27 -2.08 0.28
H -0.94 2.19 -1.72
C -0.02 -0.36 0.53
C 1.20 0.36 1.17
C 1.15 1.40 0.03
H -2.04 -2.47 -0.03
O 1.42 -2.23 -0.57
H -0.29 2.58 1.24
H 1.06 0.72 2.18
C -0.88 1.72 -0.74
C 0.07 2.49 0.21
H -0.96 -0.27 1.07
H 0.35 3.48 -0.13
H -0.99 -3.66 -0.84
H -1.89 1.52 -0.38
H 2.09 -0.27 1.12
H 2.09 1.71 -0.41
H 0.31 0.01 -1.66

Rotational constants (GHz): 2.482, 0.809, 0.737